Conformers, computed (isolated molecules, atoms numbered as in the SMILES, hydrogens last, ±0.1 kcal/mol):

**CS(=O)(=O)CC(=O)NCB(O)O**

conformer: shape, relative energy (kcal/mol)
1: C1-S2-C5-C6 -54°; S2-C5-C6-O7 124°; C5-C6-N8-C9 -180°; C6-N8-C9-B10 -66°; N8-C9-B10-O11 -133°; hydrogen bond N8-H···O3 2.12 Å; hydrogen bond O12-H···O7 1.83 Å, 0.00
2: C1-S2-C5-C6 -58°; S2-C5-C6-O7 130°; C5-C6-N8-C9 -178°; C6-N8-C9-B10 44°; N8-C9-B10-O11 -137°; hydrogen bond N8-H···O3 2.11 Å, 3.67
3: C1-S2-C5-C6 -61°; S2-C5-C6-O7 89°; C5-C6-N8-C9 174°; C6-N8-C9-B10 -171°; N8-C9-B10-O11 0°, 5.91
4: C1-S2-C5-C6 -58°; S2-C5-C6-O7 121°; C5-C6-N8-C9 174°; C6-N8-C9-B10 68°; N8-C9-B10-O11 -158°; hydrogen bond N8-H···O4 2.11 Å, 5.93

**CON1CCO[C@@H](SC)C1**

1: C1-O2-N3-C4 -121°; O6-C7-S8-C9 -67°; O2 on N3 equatorial; S8 on C7 axial, 0.00
2: C1-O2-N3-C4 124°; O6-C7-S8-C9 -66°; O2 on N3 equatorial; S8 on C7 equatorial, 0.69
3: C1-O2-N3-C4 123°; O6-C7-S8-C9 61°; O2 on N3 equatorial; S8 on C7 equatorial, 1.09
4: C1-O2-N3-C4 -128°; O6-C7-S8-C9 61°; O2 on N3 axial; S8 on C7 equatorial, 2.06
5: C1-O2-N3-C4 121°; O6-C7-S8-C9 -162°; O2 on N3 equatorial; S8 on C7 equatorial, 3.15

**COC/N=C(\CC1CC1)OC**

1: C1-O2-C3-N4 65°; O2-C3-N4-C5 70°; N4-C5-C6-C7 -118°; C5-C6-C7-C8 153°; N4-C5-O10-C11 1°, 0.00
2: C1-O2-C3-N4 67°; O2-C3-N4-C5 72°; N4-C5-C6-C7 116°; C5-C6-C7-C8 -83°; N4-C5-O10-C11 -1°, 0.74
3: C1-O2-C3-N4 66°; O2-C3-N4-C5 76°; N4-C5-C6-C7 93°; C5-C6-C7-C8 152°; N4-C5-O10-C11 -2°, 0.85
4: C1-O2-C3-N4 65°; O2-C3-N4-C5 168°; N4-C5-C6-C7 -91°; C5-C6-C7-C8 -82°; N4-C5-O10-C11 2°, 0.86
5: C1-O2-C3-N4 -66°; O2-C3-N4-C5 152°; N4-C5-C6-C7 74°; C5-C6-C7-C8 149°; N4-C5-O10-C11 -1°, 1.07

**O=C(O)c1nc(CO)c[nH]1**

1: O1-C2-O3-H11 180°; O1-C2-C4-N5 180°; N5-C6-C7-O8 -63°; C6-C7-O8-H14 52°; hydrogen bond O3-H···N5 2.19 Å, 0.00
2: O1-C2-O3-H11 -180°; O1-C2-C4-N5 180°; N5-C6-C7-O8 180°; C6-C7-O8-H14 -177°; hydrogen bond O3-H···N5 2.17 Å, 0.32
3: O1-C2-O3-H11 0°; O1-C2-C4-N5 -180°; N5-C6-C7-O8 52°; C6-C7-O8-H14 -46°, 1.66
4: O1-C2-O3-H11 0°; O1-C2-C4-N5 180°; N5-C6-C7-O8 -180°; C6-C7-O8-H14 -179°, 2.57
5: O1-C2-O3-H11 0°; O1-C2-C4-N5 -1°; N5-C6-C7-O8 52°; C6-C7-O8-H14 -46°, 3.52